## Computed tautomers (gas phase, 298.15 K, ±0.02 eV)

tautomer A,tautomer B,ΔH (A to B) (eV),ΔG (A to B) (eV)
C=CC=C1C=CN=C(CCl)N1,C=CCc1ccnc(CCl)n1,-0.432,-0.439
CC=Cc1ccnc(CCl)n1,C=CCc1ccnc(CCl)n1,0.232,0.232
C=CC=C1C=CNC(CCl)=N1,C=CCc1ccnc(CCl)n1,-0.452,-0.461